# Bond dissociation enthalpy by substituent (computed, isolated molecules, 298.15 K, from a machine-learned potential, ±2 kJ/mol)

substituent: molecule, product, bond dissociation enthalpy (kJ/mol)
methyl: Cc1cncc(CN)c1, Cc1cn[c]c(CN)c1 + [H], 447.0
cyano: N#Cc1cncc(CN)c1, N#Cc1cn[c]c(CN)c1 + [H], 449.3
amino: NCc1cncc(N)c1, NCc1[c]ncc(N)c1 + [H], 450.9
hydroxy: NCc1cncc(O)c1, NCc1[c]ncc(O)c1 + [H], 451.4
methoxy: COc1cncc(CN)c1, COc1cn[c]c(CN)c1 + [H], 451.5